## Computed reaction energies (gas phase, 298.15 K, ±3 kJ/mol)

reaction: ΔH (kJ/mol)
- ClCOc1coc(Cl)n1 + hydrogen chloride, Cl ⇌ COc1coc(Cl)n1 + chlorine, ClCl: 125
- hydrogen cyanide, C#N + CC1NCCC1N ⇌ N#CC1NCCC1N + methane, C: -35
- NCNc1ccc([N+](=O)[O-])cc1 + water, O ⇌ NCNc1ccccc1 + nitric acid, O[N+](=O)[O-]: 136
- NC1C=CCC1 + hydrogen chloride, Cl ⇌ NC1CCCC1Cl: -65
- CCOC1COOC1Cl + hydrogen chloride, Cl ⇌ CCOC1COOC1 + chlorine, ClCl: 130
- NNc1cn[nH]c1Cl + hydrogen chloride, Cl ⇌ NNc1cn[nH]c1 + chlorine, ClCl: 110
- CC1CCCC1N + ethanol, CCO ⇌ NC1CCCC1CCO + methane, C: -26
- O=[N+]([O-])c1ccn(C2CCC2)c1 + water, O ⇌ c1ccn(C2CCC2)c1 + nitric acid, O[N+](=O)[O-]: 134